## Heats of reaction, computed (gas phase, 298.15 K, ±3 kJ/mol)

reaction: type | reaction enthalpy (kJ/mol) | ΔG (kJ/mol)
- CC1CC(N)CCC1=O + CO (methanol) ⇌ COC1(O)CCC(N)CC1C: addition of methanol to the carbonyl group | -40.7 | 15.8
- CC1CC(N)CCC1=O + NO (hydroxylamine) ⇌ CC1CC(N)CCC1=NO + O (water): oxime formation | -42.3 | -35.2
- CC1CC(O)CCC1=O + ClCl (chlorine) ⇌ CC1CC(O)CC(Cl)C1=O + Cl (hydrogen chloride): chlorination of a saturated carbon | -116.0 | -113.4
- CC1CC(O)CCC1=O + NO (hydroxylamine) ⇌ CC1CC(O)CCC1=NO + O (water): oxime formation | -43.2 | -36.1
- CC1CCC(=O)C(C)C1 + CO (methanol) ⇌ COC1(O)CCC(C)CC1C: addition of methanol to the carbonyl group | -34.8 | 23.1
- CC1CCC(=O)C(C)C1 + C#N (hydrogen cyanide) ⇌ CC1CCC(O)(C#N)C(C)C1: addition of hydrogen cyanide to the carbonyl group | -51.9 | -3.5